## Computed electron affinities of radicals (isolated molecules, 298.15 K, ±2 kJ/mol)

| radical | anion | electron affinity (kJ/mol) |
| --- | --- | --- |
| [C]#CC(Cl)NC(=O)c1ccccc1 | [C-]#CC(Cl)NC(=O)c1ccccc1 | 364 |
| C#CC(Cl)[N]C(=O)c1ccccc1 | C#CC(Cl)[N-]C(=O)c1ccccc1 | 356 |
| [C]#CC(F)NC(=O)c1ccccc1 | [C-]#CC(F)NC(=O)c1ccccc1 | 359 |
| C#CC(F)[N]C(=O)c1ccccc1 | C#CC(F)[N-]C(=O)c1ccccc1 | 340 |